Enthalpies of isomers, calculated (gas phase, 298.15 K):

C8H9FN2O (±0.01 eV):

| isomer | enthalpy above the lowest of these (eV) |
| --- | --- |
| CCc1cc(F)cc(/C=N/O)n1 | 0.000 |
| CCc1cc(F)cc(/C=N\O)n1 | 0.048 |

C8H11F3N4O2S (±0.03 eV):

| isomer | enthalpy above the lowest of these (eV) |
| --- | --- |
| O[C@H]1CCCN[C@]1(OCc1nnns1)C(F)(F)F | 0.000 |
| CC(C)(CC(F)(F)F)c1cc(S(N)(=O)=O)nnn1 | 0.074 |

C16H28N2O4 (±0.014 eV):

| isomer | enthalpy above the lowest of these (eV) |
| --- | --- |
| CCO[C@H]1COCN[C@H]1C(=O)O[C@@]12CCCCC[C@@H]1CCN2 | 0.000 |
| CCO[C@H]1COCN[C@H]1C(=O)O[C@]12CCCCC[C@@H]1CCN2 | 0.097 |
| CCO[C@H]1COCN[C@H]1C(=O)O[C@@]12CCCCC[C@H]1CCN2 | 0.137 |
| CCO[C@H]1COCN[C@H]1C(=O)O[C@]12CCCCC[C@H]1CCN2 | 0.342 |

C5H8OS2 (±0.016 eV):

| isomer | enthalpy above the lowest of these (eV) |
| --- | --- |
| C=CCSSCC=O | 0.000 |
| C=CCOC(=S)CS | 0.301 |
| C#CCSSCOC | 1.462 |
| C#CCSC[S@](C)=O | 1.767 |

C9H17NOS (±0.01 eV):

| isomer | enthalpy above the lowest of these (eV) |
| --- | --- |
| NC[C@H]1C[C@H](S)C[C@H]2CCO[C@@H]12 | 0.000 |
| NC[C@H]1C[C@@H](S)C[C@H]2CCO[C@H]12 | 0.010 |
| NC[C@H]1C[C@H](S)C[C@@H]2CCO[C@H]12 | 0.024 |
| NC[C@H]1C[C@H](S)C[C@@H]2CCO[C@@H]12 | 0.101 |

C8H7ClS (±0.02 eV):

| isomer | enthalpy above the lowest of these (eV) |
| --- | --- |
| CC(=S)c1ccc(Cl)cc1 | 0.000 |
| S=C(CCl)c1ccccc1 | 0.182 |
| Clc1ccc([C@H]2CS2)cc1 | 0.258 |
| C=C(Cl)/C=C/c1cccs1 | 0.703 |
| Cl[C@H]1C=C(c2cccs2)C1 | 1.105 |
| ClCC1=C[C@H]1c1cccs1 | 2.326 |